**Computed bond dissociation enthalpies (gas phase, 298.15 K, machine-learned potential, ±0.5 kcal/mol)**

**C=C(C)CC(=O)NC**

bond: radicals formed; bond dissociation enthalpy (kcal/mol)
C-C: [CH2]C(=C)C + CN[C]=O; 75.3
C-H: C=C(C)[CH]C(=O)NC + [H] (hydrogen atom); 88.1
C-H: [CH2]C(=C)CC(=O)NC + [H] (hydrogen atom); 89.1
C-H: [CH2]NC(=O)CC(=C)C + [H] (hydrogen atom); 93.3
C-C: C=[C]C + [CH2]C(=O)NC; 95.8
C-N: C=C(C)CC([NH])=O + [CH3] (methyl radical); 95.9
C-N: C=C(C)C[C]=O + C[NH]; 97.2
C-C: C=[C]CC(=O)NC + [CH3] (methyl radical); 100.0
N-H: C=C(C)CC(=O)[N]C + [H] (hydrogen atom); 108.1
C-H: [CH]=C(C)CC(=O)NC + [H] (hydrogen atom); 112.1

**C=CN1CCCC1**

C-H: C=CN1[CH]CCC1 + [H] (hydrogen atom); 88.9
C-N: [CH]=C (vinyl radical) + C1CC[N]C1; 94.6
C-H: C=CN1C[CH]CC1 + [H] (hydrogen atom); 97.6
C-H: C=[C]N1CCCC1 + [H] (hydrogen atom); 106.3
C-H: [CH]=CN1CCCC1 + [H] (hydrogen atom); 113.3

**O=C(O)CS(=O)(=O)O**

C-S: [CH2]C(=O)O + O=[S](=O)O; 72.9
O-S: O=C(O)C[S](=O)=O + [OH] (hydroxyl radical); 93.7
C-C: O=[C]O + [CH2]S(=O)(=O)O; 93.8
C-H: O=C(O)[CH]S(=O)(=O)O + [H] (hydrogen atom); 99.5
C-O: O=[C]CS(=O)(=O)O + [OH] (hydroxyl radical); 111.2
O-H: [O]S(=O)(=O)CC(=O)O + [H] (hydrogen atom); 112.9
O-H: [O]C(=O)CS(=O)(=O)O + [H] (hydrogen atom); 113.9

**COC(F)Cl**

C-Cl: CO[CH]F + [Cl] (chlorine atom); 85.8
C-O: [CH3] (methyl radical) + [O]C(F)Cl; 88.9
C-O: C[O] (methoxy radical) + F[CH]Cl; 94.9
C-H: CO[C](F)Cl + [H] (hydrogen atom); 99.2
C-H: [CH2]OC(F)Cl + [H] (hydrogen atom); 101.0
C-F: CO[CH]Cl + [F] (fluorine atom); 115.6

**CCCC(N)CC(C)=O**

C-C: CCC[CH]N + [CH2]C(C)=O; 78.8
C-C: [CH2]CC + CC(=O)C[CH]N; 82.3
C-C: CCCC(N)C[C]=O + [CH3] (methyl radical); 84.9
C-C: [CH2]C(N)CCC + C[C]=O (acetyl radical); 85.5
C-N: CCC[CH]CC(C)=O + [NH2] (amino radical); 87.3
C-C: [CH3] (methyl radical) + [CH2]CC(N)CC(C)=O; 88.7
C-C: [CH2]C (ethyl radical) + [CH2]C(N)CC(C)=O; 88.9
C-H: CCC[C](N)CC(C)=O + [H] (hydrogen atom); 91.4
C-H: CCCC(N)[CH]C(C)=O + [H] (hydrogen atom); 93.5
C-H: [CH2]C(=O)CC(N)CCC + [H] (hydrogen atom); 96.4
C-H: C[CH]CC(N)CC(C)=O + [H] (hydrogen atom); 97.9
C-H: CC[CH]C(N)CC(C)=O + [H] (hydrogen atom); 99.3
N-H: CCCC([NH])CC(C)=O + [H] (hydrogen atom); 100.9
C-H: [CH2]CCC(N)CC(C)=O + [H] (hydrogen atom); 101.6

**COC(=O)C=CC=N**

C-O: [CH3] (methyl radical) + N=CC=CC([O])=O; 88.6
N-H: COC(=O)C=CC=[N] + [H] (hydrogen atom); 91.4
C-H: COC(=O)C=C[C]=N + [H] (hydrogen atom); 97.3
C-H: [CH2]OC(=O)C=CC=N + [H] (hydrogen atom); 99.1
C-O: C[O] (methoxy radical) + N=CC=C[C]=O; 100.2
C-C: [CH]=CC(=O)OC + [CH]=N; 104.1
C-C: CO[C]=O + [CH]=CC=N; 105.5
C-H: COC(=O)C=[C]C=N + [H] (hydrogen atom); 107.2
C-H: COC(=O)[C]=CC=N + [H] (hydrogen atom); 112.9

**CN(C)C=CP**

C-N: [CH3] (methyl radical) + C[N]C=CP; 65.9
P-H: CN(C)C=C[PH] + [H] (hydrogen atom); 72.6
C-P: [CH]=CN(C)C + [PH2]; 83.4
C-H: [CH2]N(C)C=CP + [H] (hydrogen atom); 90.8
C-N: C[N]C + [CH]=CP; 94.7
C-H: CN(C)C=[C]P + [H] (hydrogen atom); 104.4
C-H: CN(C)[C]=CP + [H] (hydrogen atom); 104.6

**CNC1CC(O)SCN1**

C-N: [CH3] (methyl radical) + [NH]C1CC(O)SCN1; 82.4
C-N: C[NH] + OC1C[CH]NCS1; 85.2
C-O: CNC1C[CH]SCN1 + [OH] (hydroxyl radical); 90.0
C-H: CNC1CC(O)S[CH]N1 + [H] (hydrogen atom); 91.0
C-H: CN[C]1CC(O)SCN1 + [H] (hydrogen atom); 91.5
C-H: CNC1C[C](O)SCN1 + [H] (hydrogen atom); 91.9
C-H: [CH2]NC1CC(O)SCN1 + [H] (hydrogen atom); 94.5
N-H: CNC1CC(O)SC[N]1 + [H] (hydrogen atom); 96.1
N-H: C[N]C1CC(O)SCN1 + [H] (hydrogen atom); 96.2
C-H: CNC1[CH]C(O)SCN1 + [H] (hydrogen atom); 99.5
O-H: CNC1CC([O])SCN1 + [H] (hydrogen atom); 102.8